**Enthalpies of isomers of C6H4F3NO (computed, isolated molecules, 298.15 K, ±0.009 eV)**

isomer: ΔH relative to the lowest isomer listed (eV)
C#C[C@@H]1C(=O)N[C@H]1C(F)(F)F: 0.000
C#C[C@@H]1C(=O)N[C@@H]1C(F)(F)F: 0.074